Conformers (calculated, isolated molecules, atoms numbered as in the SMILES, hydrogens last, from a machine-learned potential, ±0.1 kcal/mol):

CCO[C@@H]1COCN[C@@H]1C(=O)O[C@@]12CCCCC[C@H]1CCN2

conformer  shape                                                                                                                                                                       relative energy (kcal/mol)
1          C1-C2-O3-C4 -173°; C2-O3-C4-C5 -76°; N8-C9-C10-O11 172°; C9-C10-O12-C13 -176°; C10-O12-C13-C14 71°; O3 on C4 axial; C10 on C9 equatorial; hydrogen bond N22-H···O11 2.20 Å  0.00
2          C1-C2-O3-C4 -84°; C2-O3-C4-C5 -87°; N8-C9-C10-O11 175°; C9-C10-O12-C13 -179°; C10-O12-C13-C14 71°; O3 on C4 axial; C10 on C9 equatorial; hydrogen bond N22-H···O11 2.21 Å   0.18
3          C1-C2-O3-C4 111°; C2-O3-C4-C5 -64°; N8-C9-C10-O11 164°; C9-C10-O12-C13 179°; C10-O12-C13-C14 68°; O3 on C4 axial; C10 on C9 equatorial; hydrogen bond N22-H···O11 2.28 Å    0.66
4          C1-C2-O3-C4 81°; C2-O3-C4-C5 -143°; N8-C9-C10-O11 -19°; C9-C10-O12-C13 -177°; C10-O12-C13-C14 70°; O3 on C4 axial; C10 on C9 equatorial; hydrogen bond N22-H···O11 2.22 Å   3.94
5          C1-C2-O3-C4 170°; C2-O3-C4-C5 178°; N8-C9-C10-O11 10°; C9-C10-O12-C13 -171°; C10-O12-C13-C14 68°; O3 on C4 axial; C10 on C9 equatorial; hydrogen bond N22-H···O11 2.24 Å    7.04

CCO[C@@H]1COCN[C@@H]1C(=O)O[C@]12CCCCC[C@@H]1CCN2

conformer  shape                                                                                                                                                                        relative energy (kcal/mol)
1          C1-C2-O3-C4 -170°; C2-O3-C4-C5 -58°; N8-C9-C10-O11 161°; C9-C10-O12-C13 179°; C10-O12-C13-C14 -74°; O3 on C4 axial; C10 on C9 equatorial; hydrogen bond N22-H···O11 2.18 Å   0.00
2          C1-C2-O3-C4 -100°; C2-O3-C4-C5 56°; N8-C9-C10-O11 -22°; C9-C10-O12-C13 -176°; C10-O12-C13-C14 -70°; O3 on C4 axial; C10 on C9 equatorial; hydrogen bond N22-H···O11 2.27 Å   3.03
3          C1-C2-O3-C4 -176°; C2-O3-C4-C5 -81°; N8-C9-C10-O11 170°; C9-C10-O12-C13 -169°; C10-O12-C13-C14 45°; O3 on C4 axial; C10 on C9 equatorial                                     5.36
4          C1-C2-O3-C4 -87°; C2-O3-C4-C5 -87°; N8-C9-C10-O11 -171°; C9-C10-O12-C13 -170°; C10-O12-C13-C14 -76°; O3 on C4 axial; C10 on C9 equatorial; hydrogen bond N22-H···O11 2.21 Å  5.72

CCO[C@@H]1COO[C@@]1(C(=O)Nc1nn[nH]n1)N(C)C

conformer  shape                                                                                                                             relative energy (kcal/mol)
1          C1-C2-O3-C4 -167°; C2-O3-C4-C5 -154°; O7-C8-C9-O10 164°; C8-C9-N11-C12 -173°; C9-N11-C12-N13 -174°                                0.00
2          C1-C2-O3-C4 -168°; C2-O3-C4-C5 -155°; O7-C8-C9-O10 162°; C8-C9-N11-C12 -172°; C9-N11-C12-N13 29°                                  1.28
3          C1-C2-O3-C4 -178°; C2-O3-C4-C5 -88°; O7-C8-C9-O10 174°; C8-C9-N11-C12 -176°; C9-N11-C12-N13 169°                                  3.03
4          C1-C2-O3-C4 77°; C2-O3-C4-C5 -155°; O7-C8-C9-O10 159°; C8-C9-N11-C12 -175°; C9-N11-C12-N13 169°; hydrogen bond N11-H···O6 2.19 Å  3.23
5          C1-C2-O3-C4 -79°; C2-O3-C4-C5 -106°; O7-C8-C9-O10 176°; C8-C9-N11-C12 -177°; C9-N11-C12-N13 174°                                  3.87

CCO[C@@H]1COO[C@]1(C(=O)Nc1nn[nH]n1)N(C)C

conformer  shape                                                                                                                               relative energy (kcal/mol)
1          C1-C2-O3-C4 -175°; C2-O3-C4-C5 -166°; O7-C8-C9-O10 -178°; C8-C9-N11-C12 178°; C9-N11-C12-N13 179°                                   0.00
2          C1-C2-O3-C4 -79°; C2-O3-C4-C5 -142°; O7-C8-C9-O10 169°; C8-C9-N11-C12 180°; C9-N11-C12-N13 -174°; hydrogen bond N11-H···O7 2.06 Å   0.01
3          C1-C2-O3-C4 -175°; C2-O3-C4-C5 -165°; O7-C8-C9-O10 -178°; C8-C9-N11-C12 179°; C9-N11-C12-N13 -16°; hydrogen bond N11-H···O7 2.00 Å  1.68
4          C1-C2-O3-C4 69°; C2-O3-C4-C5 -98°; O7-C8-C9-O10 17°; C8-C9-N11-C12 -176°; C9-N11-C12-N13 -178°                                      2.77
5          C1-C2-O3-C4 -179°; C2-O3-C4-C5 -78°; O7-C8-C9-O10 135°; C8-C9-N11-C12 179°; C9-N11-C12-N13 15°                                      3.18

CCO[C@@H]1CS1

conformer  shape                                relative energy (kcal/mol)
1          C1-C2-O3-C4 179°; C2-O3-C4-C5 155°   0.00
2          C1-C2-O3-C4 67°; C2-O3-C4-C5 149°    1.05
3          C1-C2-O3-C4 -180°; C2-O3-C4-C5 -86°  3.57
4          C1-C2-O3-C4 72°; C2-O3-C4-C5 -99°    4.49
5          C1-C2-O3-C4 -75°; C2-O3-C4-C5 -81°   4.79

14
CCO[C@@H]1CS1 conformer 1, 0.00 kcal/mol
C -0.548 -2.224 0.215
C -0.820 -0.762 -0.025
O 0.431 -0.091 -0.141
C 0.285 1.247 -0.394
C 1.392 2.115 0.018
S -0.121 2.363 1.004
H -1.487 -2.765 0.321
H 0.033 -2.355 1.126
H 0.007 -2.653 -0.617
H -1.376 -0.318 0.806
H -1.398 -0.611 -0.942
H -0.267 1.486 -1.297
H 1.669 2.941 -0.620
H 2.198 1.627 0.546

14
CCO[C@@H]1CS1 conformer 2, 1.05 kcal/mol
C 0.066 2.000 0.055
C -0.875 0.886 0.462
O -0.787 -0.265 -0.375
C 0.408 -0.931 -0.290
C 0.351 -2.382 -0.497
S 0.755 -1.913 1.218
H -0.079 2.261 -0.992
H 1.109 1.728 0.208
H -0.135 2.883 0.661
H -0.694 0.576 1.495
H -1.910 1.208 0.375
H 1.278 -0.391 -0.647
H -0.637 -2.797 -0.627
H 1.149 -2.862 -1.045

14
CCO[C@@H]1CS1 conformer 3, 3.57 kcal/mol
C 0.833 0.136 2.085
C -0.118 -0.132 0.946
O 0.237 0.729 -0.131
C -0.598 0.541 -1.218
C -0.270 -0.528 -2.190
S -0.011 1.171 -2.788
H 1.857 -0.064 1.778
H 0.764 1.175 2.400
H 0.592 -0.502 2.933
H -1.153 0.064 1.245
H -0.054 -1.174 0.618
H -1.647 0.735 -1.011
H -1.072 -1.075 -2.665
H 0.641 -1.078 -2.002

14
CCO[C@@H]1CS1 conformer 4, 4.49 kcal/mol
C -1.057 1.199 -0.466
C 0.217 1.353 0.339
O 0.546 0.192 1.098
C 0.986 -0.852 0.303
C 0.045 -1.936 -0.063
S 1.318 -2.397 1.152
H -1.889 0.942 0.187
H -0.959 0.426 -1.226
H -1.290 2.137 -0.970
H 1.058 1.609 -0.314
H 0.111 2.145 1.077
H 1.736 -0.561 -0.428
H -0.953 -1.852 0.344
H 0.131 -2.404 -1.034

CCO[C@@H]1CS[C@@H](Cc2ccnnn2)C1

conformer  shape                                                                     relative energy (kcal/mol)
1          C1-C2-O3-C4 179°; C2-O3-C4-C5 -164°; S6-C7-C8-C9 70°; C7-C8-C9-C10 -89°   0.00
2          C1-C2-O3-C4 -179°; C2-O3-C4-C5 -79°; S6-C7-C8-C9 64°; C7-C8-C9-C10 -89°   0.18
3          C1-C2-O3-C4 -179°; C2-O3-C4-C5 -79°; S6-C7-C8-C9 -64°; C7-C8-C9-C10 93°   0.31
4          C1-C2-O3-C4 -178°; C2-O3-C4-C5 -78°; S6-C7-C8-C9 -178°; C7-C8-C9-C10 82°  0.74
5          C1-C2-O3-C4 180°; C2-O3-C4-C5 -163°; S6-C7-C8-C9 -174°; C7-C8-C9-C10 88°  1.07